**Conformers, calculated (gas phase, atoms numbered as in the SMILES, hydrogens last, ±0.1 kcal/mol)**

CNCc1cccnc1/C=C\NN

| conformer | shape | ΔE (kcal/mol) |
| --- | --- | --- |
| 1 | C1-N2-C3-C4 62°; N2-C3-C4-C5 -105°; N8-C9-C10-C11 3°; C10-C11-N12-N13 166°; C11-N12-N13-H26 135°; hydrogen bond N12-H···N8 1.98 Å | 0.00 |
| 2 | C1-N2-C3-C4 169°; N2-C3-C4-C5 102°; N8-C9-C10-C11 0°; C10-C11-N12-N13 166°; C11-N12-N13-H26 137°; hydrogen bond N12-H···N8 1.99 Å | 0.25 |
| 3 | C1-N2-C3-C4 -82°; N2-C3-C4-C5 -12°; N8-C9-C10-C11 2°; C10-C11-N12-N13 -168°; C11-N12-N13-H26 106°; hydrogen bond N12-H···N8 1.98 Å | 0.40 |
| 4 | C1-N2-C3-C4 169°; N2-C3-C4-C5 101°; N8-C9-C10-C11 0°; C10-C11-N12-N13 164°; C11-N12-N13-H26 75°; hydrogen bond N12-H···N8 2.01 Å | 1.37 |
| 5 | C1-N2-C3-C4 -69°; N2-C3-C4-C5 112°; N8-C9-C10-C11 5°; C10-C11-N12-N13 160°; C11-N12-N13-H26 78°; hydrogen bond N12-H···N8 2.02 Å | 1.70 |

CSc1nc2ccc(O)cc2[nH]1

| conformer | shape | ΔE (kcal/mol) |
| --- | --- | --- |
| 1 | C1-S2-C3-N4 0°; C7-C8-O9-H18 0° | 0.00 |
| 2 | C1-S2-C3-N4 0°; C7-C8-O9-H18 180° | 0.47 |

C#C[C@@]1(C(=O)OC)C[C@@H]1CCF

| conformer | shape | ΔE (kcal/mol) |
| --- | --- | --- |
| 1 | C2-C3-C4-O5 165°; C3-C4-O6-C7 -179°; C8-C9-C10-C11 -149°; C9-C10-C11-F12 -61° | 0.00 |
| 2 | C2-C3-C4-O5 165°; C3-C4-O6-C7 -176°; C8-C9-C10-C11 -154°; C9-C10-C11-F12 65° | 0.04 |
| 3 | C2-C3-C4-O5 164°; C3-C4-O6-C7 180°; C8-C9-C10-C11 84°; C9-C10-C11-F12 61° | 0.29 |

C#CCC(=O)/C=C/c1cccs1

| conformer | shape | ΔE (kcal/mol) |
| --- | --- | --- |
| 1 | C2-C3-C4-O5 136°; C3-C4-C6-C7 -179°; C6-C7-C8-C9 179° | 0.00 |
| 2 | C2-C3-C4-O5 115°; C3-C4-C6-C7 0°; C6-C7-C8-C9 -179° | 0.45 |
| 3 | C2-C3-C4-O5 0°; C3-C4-C6-C7 180°; C6-C7-C8-C9 -179° | 1.10 |
| 4 | C2-C3-C4-O5 -136°; C3-C4-C6-C7 177°; C6-C7-C8-C9 1° | 1.15 |
| 5 | C2-C3-C4-O5 116°; C3-C4-C6-C7 -1°; C6-C7-C8-C9 -2° | 1.45 |